Calculated effects of one substituent (gas phase, 298.15 K, machine-learned potential, ±0.5 kcal/mol):

Bond dissociation enthalpy

{"substituent": "acetoxy", "molecule": "C#CCC(C)OC(C)=O", "product": "C#CC[CH]OC(C)=O + [CH3]", "bond_dissociation_enthalpy_kcal_per_mol": 91.4}
{"substituent": "dimethoxyphosphoryl", "molecule": "C#CCC(C)P(=O)(OC)OC", "product": "C#CC[CH]P(=O)(OC)OC + [CH3]", "bond_dissociation_enthalpy_kcal_per_mol": 89.0}
{"substituent": "H", "molecule": "C#CCCC", "product": "C#CC[CH2] + [CH3]", "bond_dissociation_enthalpy_kcal_per_mol": 90.6}
{"substituent": "azidocarbonyl", "molecule": "C#CCC(C)C(=O)N=[N+]=[N-]", "product": "C#CC[CH]C(=O)N=[N+]=[N-] + [CH3]", "bond_dissociation_enthalpy_kcal_per_mol": 83.5}
{"substituent": "hydroxy", "molecule": "C#CCC(C)O", "product": "C#CC[CH]O + [CH3]", "bond_dissociation_enthalpy_kcal_per_mol": 88.3}
{"substituent": "methylsulfonyloxy", "molecule": "C#CCC(C)OS(C)(=O)=O", "product": "C#CC[CH]OS(C)(=O)=O + [CH3]", "bond_dissociation_enthalpy_kcal_per_mol": 92.4}
{"substituent": "hydroxymethyl", "molecule": "C#CCC(C)CO", "product": "C#CC[CH]CO + [CH3]", "bond_dissociation_enthalpy_kcal_per_mol": 90.5}
{"substituent": "methylsulfonyl", "molecule": "C#CCC(C)S(C)(=O)=O", "product": "C#CC[CH]S(C)(=O)=O + [CH3]", "bond_dissociation_enthalpy_kcal_per_mol": 92.0}
{"substituent": "isopropyl", "molecule": "C#CCC(C)C(C)C", "product": "C#CC[CH]C(C)C + [CH3]", "bond_dissociation_enthalpy_kcal_per_mol": 89.0}
{"substituent": "carboxy", "molecule": "C#CCC(C)C(=O)O", "product": "C#CC[CH]C(=O)O + [CH3]", "bond_dissociation_enthalpy_kcal_per_mol": 84.5}
{"substituent": "methyl", "molecule": "C#CCC(C)C", "product": "C#CC[CH]C + [CH3]", "bond_dissociation_enthalpy_kcal_per_mol": 89.6}
{"substituent": "formyl", "molecule": "C#CCC(C)C=O", "product": "C#CC[CH]C=O + [CH3]", "bond_dissociation_enthalpy_kcal_per_mol": 80.7}

{"substituent": "nitro", "molecule": "O=C(Cc1ccccc1)c1cccc([N+](=O)[O-])c1", "product": "O=C(Cc1ccccc1)c1[c]ccc([N+](=O)[O-])c1 + [H]", "bond_dissociation_enthalpy_kcal_per_mol": 113.1}
{"substituent": "isopropyl", "molecule": "CC(C)c1cccc(C(=O)Cc2ccccc2)c1", "product": "CC(C)c1cc[c]c(C(=O)Cc2ccccc2)c1 + [H]", "bond_dissociation_enthalpy_kcal_per_mol": 112.3}
{"substituent": "hydroxymethyl", "molecule": "O=C(Cc1ccccc1)c1cccc(CO)c1", "product": "O=C(Cc1ccccc1)c1[c]ccc(CO)c1 + [H]", "bond_dissociation_enthalpy_kcal_per_mol": 112.3}
{"substituent": "carboxy", "molecule": "O=C(O)c1cccc(C(=O)Cc2ccccc2)c1", "product": "O=C(Cc1ccccc1)c1[c]ccc(C(=O)O)c1 + [H]", "bond_dissociation_enthalpy_kcal_per_mol": 112.4}
{"substituent": "ethynyl", "molecule": "C#Cc1cccc(C(=O)Cc2ccccc2)c1", "product": "C#Cc1cc[c]c(C(=O)Cc2ccccc2)c1 + [H]", "bond_dissociation_enthalpy_kcal_per_mol": 112.1}
{"substituent": "acetyl", "molecule": "CC(=O)c1cccc(C(=O)Cc2ccccc2)c1", "product": "CC(=O)c1cc[c]c(C(=O)Cc2ccccc2)c1 + [H]", "bond_dissociation_enthalpy_kcal_per_mol": 112.0}
{"substituent": "H", "molecule": "O=C(Cc1ccccc1)c1ccccc1", "product": "O=C(Cc1ccccc1)c1[c]cccc1 + [H]", "bond_dissociation_enthalpy_kcal_per_mol": 111.5}
{"substituent": "ethyl", "molecule": "CCc1cccc(C(=O)Cc2ccccc2)c1", "product": "CCc1cc[c]c(C(=O)Cc2ccccc2)c1 + [H]", "bond_dissociation_enthalpy_kcal_per_mol": 112.1}
{"substituent": "cyclopropyl", "molecule": "O=C(Cc1ccccc1)c1cccc(C2CC2)c1", "product": "O=C(Cc1ccccc1)c1[c]ccc(C2CC2)c1 + [H]", "bond_dissociation_enthalpy_kcal_per_mol": 112.0}
{"substituent": "aminomethyl", "molecule": "NCc1cccc(C(=O)Cc2ccccc2)c1", "product": "NCc1cc[c]c(C(=O)Cc2ccccc2)c1 + [H]", "bond_dissociation_enthalpy_kcal_per_mol": 112.3}
{"substituent": "carbamoyl", "molecule": "NC(=O)c1cccc(C(=O)Cc2ccccc2)c1", "product": "NC(=O)c1cc[c]c(C(=O)Cc2ccccc2)c1 + [H]", "bond_dissociation_enthalpy_kcal_per_mol": 112.4}
{"substituent": "formyl", "molecule": "O=Cc1cccc(C(=O)Cc2ccccc2)c1", "product": "O=Cc1cc[c]c(C(=O)Cc2ccccc2)c1 + [H]", "bond_dissociation_enthalpy_kcal_per_mol": 112.1}

Deprotonation enthalpy

{"substituent": "acetyl", "molecule": "CC(=O)CCCCO", "product": "CC(=O)[CH-]CCCO", "deprotonation_enthalpy_kcal_per_mol": 353.1}
{"substituent": "formyl", "molecule": "O=CCCCCO", "product": "O=C[CH-]CCCO", "deprotonation_enthalpy_kcal_per_mol": 350.9}
{"substituent": "carbamoyl", "molecule": "NC(=O)CCCCO", "product": "NC(=O)[CH-]CCCO", "deprotonation_enthalpy_kcal_per_mol": 363.1}
{"substituent": "methylsulfonyl", "molecule": "CS(=O)(=O)CCCCO", "product": "CS(=O)(=O)[CH-]CCCO", "deprotonation_enthalpy_kcal_per_mol": 360.0}
{"substituent": "nitro", "molecule": "O=[N+]([O-])CCCCO", "product": "O=[N+]([O-])[CH-]CCCO", "deprotonation_enthalpy_kcal_per_mol": 353.8}
{"substituent": "methoxycarbonyl", "molecule": "COC(=O)CCCCO", "product": "COC(=O)[CH-]CCCO", "deprotonation_enthalpy_kcal_per_mol": 360.7}
{"substituent": "cyano", "molecule": "N#CCCCCO", "product": "N#C[CH-]CCCO", "deprotonation_enthalpy_kcal_per_mol": 372.3}
{"substituent": "carboxy", "molecule": "O=C(O)CCCCO", "product": "O=C(O)[CH-]CCCO", "deprotonation_enthalpy_kcal_per_mol": 357.2}